## Computed torsional profiles of CN(C)[C@@H]1CC[C@@H](S(C)(=O)=O)C1 (isolated molecules, the rest relaxed at each angle, atoms numbered as in the SMILES, hydrogens last, ±0.004 eV)

| C1-N2-C4-C5 angle (degrees) | relative energy (eV) |
| --- | --- |
| 0 | 0.374 |
| 30 | 0.181 |
| 60 | 0.083 |
| 90 | 0.140 |
| 120 | 0.249 |
| 150 | 0.099 |
| 180 | 0.000 |
| 210 | 0.114 |
| 240 | 0.205 |
| 270 | 0.094 |
| 300 | 0.104 |
| 330 | 0.267 |